**Bonds broken and formed (computed, gas phase, 298.15 K, bond dissociation enthalpies in kcal/mol, from a machine-learned potential, ±0.6 kcal/mol)**

C#Cc1ccc(P(C)(C)=O)cc1 + ClCl → Cl + C#Cc1ccc(P(C)(=O)CCl)cc1
Broken: H-C in C#Cc1ccc(P(C)(C)=O)cc1 102.9, Cl-Cl in ClCl 57.8
Formed: H-Cl in Cl 103.0, C-Cl in C#Cc1ccc(P(C)(=O)CCl)cc1 82.0
ΔH = 160.7 - 185.0 = -24.3 kcal/mol